# Computed conformers (gas phase, atoms numbered as in the SMILES, hydrogens last, ±0.1 kcal/mol)

## C/N=C\C=C\CF

conformer,shape,relative energy (kcal/mol)
1,N2-C3-C4-C5 180°; C4-C5-C6-F7 0°,0.00
2,N2-C3-C4-C5 179°; C4-C5-C6-F7 -126°,0.64
3,N2-C3-C4-C5 -45°; C4-C5-C6-F7 -2°,3.34

15
C/N=C\C=C\CF conformer 1, 0.00 kcal/mol
C 0.497 2.615 -0.154
N 0.937 1.891 1.032
C 0.694 0.641 1.097
C 0.011 -0.195 0.109
C -0.166 -1.502 0.325
C -0.845 -2.431 -0.618
F -1.276 -1.769 -1.751
H -0.584 2.543 -0.292
H 0.982 2.237 -1.056
H 0.757 3.663 -0.041
H 1.032 0.125 1.995
H -0.354 0.248 -0.806
H 0.198 -1.953 1.242
H -0.167 -3.226 -0.934
H -1.717 -2.889 -0.148

15
C/N=C\C=C\CF conformer 2, 0.64 kcal/mol
C 0.609 2.318 1.201
N -0.104 2.353 -0.070
C -0.392 1.245 -0.631
C -0.086 -0.107 -0.160
C -0.465 -1.188 -0.851
C -0.210 -2.582 -0.398
F 0.451 -3.286 -1.397
H 1.596 1.864 1.092
H 0.742 3.335 1.555
H 0.056 1.761 1.960
H -0.925 1.301 -1.578
H 0.458 -0.229 0.768
H -1.000 -1.074 -1.788
H 0.413 -2.600 0.496
H -1.143 -3.111 -0.199

15
C/N=C\C=C\CF conformer 3, 3.34 kcal/mol
C -0.655 -1.188 -1.812
N -1.827 -0.595 -1.195
C -1.703 0.269 -0.266
C -0.490 0.802 0.386
C 0.543 0.066 0.802
C 1.724 0.620 1.523
F 1.632 1.990 1.661
H -0.505 -2.189 -1.405
H 0.263 -0.614 -1.679
H -0.858 -1.303 -2.875
H -2.634 0.697 0.101
H -0.490 1.864 0.601
H 0.554 -1.007 0.655
H 2.646 0.401 0.981
H 1.801 0.189 2.523

## CN(C(=O)O)c1ccc([N+](=O)[O-])cc1

conformer,shape,relative energy (kcal/mol)
1,C1-N2-C3-O4 -175°; N2-C3-O5-H18 180°; C1-N2-C6-C7 -152°; C8-C9-N10-O11 177°,0.00
2,C1-N2-C3-O4 -6°; N2-C3-O5-H18 -179°; C1-N2-C6-C7 143°; C8-C9-N10-O11 -177°,0.29
3,C1-N2-C3-O4 11°; N2-C3-O5-H18 7°; C1-N2-C6-C7 -139°; C8-C9-N10-O11 179°,5.80

## c1nc2c[nH]cc2cc1NC[C@]12CC[C@H]1CO2

conformer,shape,relative energy (kcal/mol)
1,C8-C9-N10-C11 16°; C9-N10-C11-C12 178°; N10-C11-C12-C13 177°,0.00
2,C8-C9-N10-C11 -32°; C9-N10-C11-C12 -73°; N10-C11-C12-C13 176°,0.59
3,C8-C9-N10-C11 131°; C9-N10-C11-C12 -63°; N10-C11-C12-C13 176°,0.94
4,C8-C9-N10-C11 -15°; C9-N10-C11-C12 -177°; N10-C11-C12-C13 -73°,1.19
5,C8-C9-N10-C11 -27°; C9-N10-C11-C12 101°; N10-C11-C12-C13 163°,2.02

## CC(C)[C@H]1COC(=O)[C@H]1Cl

conformer,shape,relative energy (kcal/mol)
1,C1-C2-C4-C5 59°,0.00
2,C1-C2-C4-C5 -53°,1.99
3,C1-C2-C4-C5 -171°,3.75
4,C1-C2-C4-C5 -31°,3.77
5,C1-C2-C4-C5 166°,4.38

## CC(C)[C@H]1COC(=O)[C@@H]1Cl

conformer,shape,relative energy (kcal/mol)
1,C1-C2-C4-C5 -177°,0.00
2,C1-C2-C4-C5 175°,0.04
3,C1-C2-C4-C5 71°,0.05
4,C1-C2-C4-C5 161°,1.05

## CC(=O)C/C=N\Cc1ccc(C(F)(F)F)cc1

conformer,shape,relative energy (kcal/mol)
1,C1-C2-C4-C5 -151°; C2-C4-C5-N6 106°; C5-N6-C7-C8 -67°; N6-C7-C8-C9 154°; C10-C11-C12-F13 29°,0.00
2,C1-C2-C4-C5 -108°; C2-C4-C5-N6 123°; C5-N6-C7-C8 -78°; N6-C7-C8-C9 -39°; C10-C11-C12-F13 21°,0.30
3,C1-C2-C4-C5 -67°; C2-C4-C5-N6 -83°; C5-N6-C7-C8 -90°; N6-C7-C8-C9 136°; C10-C11-C12-F13 -88°,1.02
4,C1-C2-C4-C5 -70°; C2-C4-C5-N6 -85°; C5-N6-C7-C8 158°; N6-C7-C8-C9 -157°; C10-C11-C12-F13 158°,1.09